Computed geometry and vibrations (gas phase, Å, at the energy minimum)

CP(C)C/N=C\CC#N, C6H11N2P:

20
C6H11N2P
C 1.616 1.581 -1.521
P 0.388 1.198 -0.212
C 1.320 1.755 1.264
C 0.712 -0.628 -0.079
N 0.039 -1.155 1.092
C -1.178 -1.504 0.999
C -2.019 -1.451 -0.265
C -3.386 -1.901 -0.023
N -4.459 -2.266 0.202
H 2.603 1.182 -1.282
H 1.285 1.170 -2.474
H 1.691 2.662 -1.632
H 0.805 1.418 2.161
H 1.355 2.844 1.275
H 2.338 1.363 1.270
H 1.783 -0.797 0.036
H 0.391 -1.093 -1.017
H -1.667 -1.872 1.896
H -1.577 -2.080 -1.040
H -2.040 -0.429 -0.651

Harmonic vibrations (cm^-1): 36, 52, 78, 143, 159, 186, 200, 203, 266, 285, 331, 356, 470, 520, 600, 673, 707, 734, 804, 831, 847, 894, 957, 969, 982, 987, 995, 1060, 1222, 1236, 1249, 1304, 1319, 1334, 1410, 1457, 1465, 1466, 1477, 1480, 1500, 1696, 2302, 3004, 3027, 3031, 3045, 3078, 3089, 3116, 3118, 3128, 3135, 3138
Zero-point energy: 101.7 kcal/mol
Entropy at 298.15 K (vibrations below 60 cm^-1 counted as 60): 441.1 J/(mol K)
Rotational constants (GHz): 3.032, 0.591, 0.559

N[C@@H](CO)CC1CC1, C6H13NO:

21
C6H13NO
N -1.758 1.796 0.331
C -1.245 0.431 0.169
C -1.210 0.153 -1.328
O -0.389 1.083 -2.004
C 0.132 0.351 0.817
C 0.768 -1.010 0.732
C 1.602 -1.362 -0.467
C 2.260 -1.120 0.863
H -2.750 1.831 0.135
H -1.631 2.115 1.282
H -1.894 -0.322 0.634
H -2.234 0.189 -1.718
H -0.810 -0.839 -1.524
H -0.608 1.939 -1.616
H 0.036 0.645 1.867
H 0.785 1.085 0.339
H 0.194 -1.818 1.170
H 1.569 -2.377 -0.833
H 1.705 -0.601 -1.228
H 2.812 -0.200 0.989
H 2.666 -1.970 1.390

Harmonic vibrations (cm^-1): 73, 90, 172, 181, 249, 279, 339, 343, 417, 466, 532, 647, 786, 806, 843, 849, 863, 926, 954, 981, 1003, 1042, 1057, 1079, 1084, 1117, 1140, 1156, 1205, 1212, 1227, 1262, 1287, 1315, 1365, 1386, 1421, 1438, 1448, 1475, 1489, 1516, 1522, 1654, 2973, 2992, 3015, 3075, 3116, 3141, 3144, 3149, 3228, 3240, 3503, 3590, 3759
Zero-point energy: 119.5 kcal/mol
Entropy at 298.15 K (vibrations below 60 cm^-1 counted as 60): 383.4 J/(mol K)
Rotational constants (GHz): 3.411, 1.319, 1.092

CC#CCC(=O)C(=O)CS(C)(=O)=O, C8H10O4S:

23
C8H10O4S
C -0.526 -0.007 3.104
C -1.044 -0.708 1.935
C -1.485 -1.254 0.955
C -1.971 -1.763 -0.325
C -1.479 -0.841 -1.420
O -2.189 -0.228 -2.177
C 0.043 -0.745 -1.578
O 0.741 -1.694 -1.303
C 0.604 0.540 -2.131
S 0.971 1.689 -0.808
C 2.173 0.842 0.165
O 1.591 2.831 -1.405
O -0.220 1.831 -0.024
H -0.280 1.018 2.833
H 0.368 -0.493 3.489
H -1.268 0.018 3.900
H -1.583 -2.766 -0.509
H -3.057 -1.783 -0.367
H 1.526 0.353 -2.676
H -0.124 1.065 -2.747
H 3.054 0.649 -0.440
H 2.411 1.525 0.977
H 1.744 -0.079 0.552

Harmonic vibrations (cm^-1): 16, 31, 54, 64, 74, 80, 130, 177, 192, 215, 223, 265, 292, 342, 363, 363, 383, 445, 483, 512, 527, 555, 671, 718, 734, 777, 836, 919, 942, 979, 989, 1042, 1054, 1061, 1145, 1170, 1186, 1213, 1244, 1310, 1327, 1358, 1388, 1416, 1438, 1458, 1459, 1462, 1491, 1494, 1759, 1779, 2324, 3046, 3060, 3061, 3086, 3121, 3125, 3128, 3163, 3166, 3177
Zero-point energy: 107.3 kcal/mol
Entropy at 298.15 K (vibrations below 60 cm^-1 counted as 60): 517.2 J/(mol K)
Rotational constants (GHz): 0.877, 0.628, 0.469

O=[N+]([O-])[C@@H]1CC[C@H](C2CC2)C1, C8H13NO2:

24
C8H13NO2
O -1.551 1.692 2.308
N -2.050 2.009 1.237
O -2.813 2.949 1.072
C -1.707 1.169 0.042
C -2.085 -0.300 0.313
C -0.760 -0.999 0.603
C 0.216 -0.294 -0.339
C 1.665 -0.547 -0.047
C 2.683 -0.404 -1.143
C 2.332 -1.768 -0.612
C -0.188 1.180 -0.197
H -2.279 1.613 -0.764
H -2.820 -0.392 1.109
H -2.527 -0.703 -0.599
H -0.460 -0.816 1.636
H -0.803 -2.075 0.442
H 0.007 -0.624 -1.363
H 1.982 -0.244 0.944
H 3.651 0.003 -0.894
H 2.318 -0.142 -2.126
H 1.734 -2.411 -1.242
H 3.063 -2.279 -0.005
H 0.306 1.594 0.683
H 0.087 1.786 -1.058

Harmonic vibrations (cm^-1): 18, 42, 72, 140, 168, 243, 296, 320, 362, 431, 455, 527, 657, 678, 748, 781, 825, 834, 864, 880, 911, 933, 950, 971, 988, 997, 1047, 1050, 1075, 1082, 1124, 1138, 1172, 1200, 1203, 1225, 1235, 1258, 1288, 1304, 1325, 1337, 1352, 1354, 1370, 1410, 1447, 1474, 1483, 1486, 1503, 1520, 1609, 3003, 3056, 3061, 3067, 3113, 3124, 3125, 3141, 3144, 3148, 3151, 3228, 3241
Zero-point energy: 129.8 kcal/mol
Entropy at 298.15 K (vibrations below 60 cm^-1 counted as 60): 422.3 J/(mol K)
Rotational constants (GHz): 2.782, 0.569, 0.540